## Effects of one substituent, calculated (isolated molecules, 298.15 K, ±0.03 eV)

### Addition of hydrogen cyanide to the carbonyl group with C#N

substituent,molecule,product,reaction enthalpy (eV)
methoxymethyl,COCCC(=O)C[SiH3],COCCC(O)(C#N)C[SiH3],-0.504
4-methylphenyl,Cc1ccc(CC(=O)C[SiH3])cc1,Cc1ccc(CC(O)(C#N)C[SiH3])cc1,-0.435
4-methoxyphenyl,COc1ccc(CC(=O)C[SiH3])cc1,COc1ccc(CC(O)(C#N)C[SiH3])cc1,-0.435
phenyl,O=C(C[SiH3])Cc1ccccc1,N#CC(O)(C[SiH3])Cc1ccccc1,-0.426
hydroxymethyl,O=C(C[SiH3])CCO,N#CC(O)(C[SiH3])CCO,-0.406
H,CC(=O)C[SiH3],CC(O)(C#N)C[SiH3],-0.358

### Bond dissociation enthalpy

substituent,molecule,product,bond dissociation enthalpy (eV)
tert-butyl,CC(C)(C)CSSCCF,CC(C)(C)CSS[CH]CF + [H],4.063
H,CSSCCF,CSS[CH]CF + [H],4.066
methylsulfonyl,CS(=O)(=O)CSSCCF,CS(=O)(=O)CSS[CH]CF + [H],4.108
acetyl,CC(=O)CSSCCF,CC(=O)CSS[CH]CF + [H],4.120
chloro,FCCSSCCl,FC[CH]SSCCl + [H],4.132
formyl,O=CCSSCCF,O=CCSS[CH]CF + [H],4.133

### Oxidation of the C(=O)-H group with hydrogen peroxide with OO

substituent,molecule,product,reaction enthalpy (eV)
methylsulfonyl,CS(=O)(=O)C(C=O)CB(O)O,CS(=O)(=O)C(CB(O)O)C(=O)O + O,-3.808
carboxy,O=CC(CB(O)O)C(=O)O,O=C(O)C(CB(O)O)C(=O)O + O,-3.801
isopropyl,CC(C)C(C=O)CB(O)O,CC(C)C(CB(O)O)C(=O)O + O,-3.787
4-methylphenyl,Cc1ccc(C(C=O)CB(O)O)cc1,Cc1ccc(C(CB(O)O)C(=O)O)cc1 + O,-3.785
cyanomethyl,N#CCC(C=O)CB(O)O,N#CCC(CB(O)O)C(=O)O + O,-3.785
H,O=CCCB(O)O,O=C(O)CCB(O)O + O,-3.783